Bond dissociation enthalpy by substituent (calculated, isolated molecules, 298.15 K, ±2 kJ/mol):

substituent,molecule,product,bond dissociation enthalpy (kJ/mol)
tert-butyl,CCC(C)(C)CC(C)(C)C,CC[C](C)CC(C)(C)C + [CH3],338
bromo,CCC(C)(C)CBr,CC[C](C)CBr + [CH3],346
methylsulfonyl,CCC(C)(C)CS(C)(=O)=O,CC[C](C)CS(C)(=O)=O + [CH3],349
isopropyl,CCC(C)(C)CC(C)C,CC[C](C)CC(C)C + [CH3],351
dimethylamino,CCC(C)(C)CN(C)C,CC[C](C)CN(C)C + [CH3],354
methylthio,CCC(C)(C)CSC,CC[C](C)CSC + [CH3],355
trifluoromethyl,CCC(C)(C)CC(F)(F)F,CC[C](C)CC(F)(F)F + [CH3],355
chloro,CCC(C)(C)CCl,CC[C](C)CCl + [CH3],356
mercapto,CCC(C)(C)CS,CC[C](C)CS + [CH3],357
hydroxymethyl,CCC(C)(C)CCO,CC[C](C)CCO + [CH3],358
acetyl,CCC(C)(C)CC(C)=O,CC[C](C)CC(C)=O + [CH3],359
formyl,CCC(C)(C)CC=O,CC[C](C)CC=O + [CH3],359
aminomethyl,CCC(C)(C)CCN,CC[C](C)CCN + [CH3],360
nitro,CCC(C)(C)C[N+](=O)[O-],CC[C](C)C[N+](=O)[O-] + [CH3],360
benzyl,CCC(C)(C)CCc1ccccc1,CC[C](C)CCc1ccccc1 + [CH3],361
carbamoyl,CCC(C)(C)CC(N)=O,CC[C](C)CC(N)=O + [CH3],361
ethyl,CCCC(C)(C)CC,CCC[C](C)CC + [CH3],362
carboxy,CCC(C)(C)CC(=O)O,CC[C](C)CC(=O)O + [CH3],362
methoxycarbonyl,CCC(C)(C)CC(=O)OC,CC[C](C)CC(=O)OC + [CH3],363
cyclopropyl,CCC(C)(C)CC1CC1,CC[C](C)CC1CC1 + [CH3],363
methyl,CCC(C)(C)CC,CC[C](C)CC + [CH3],363
phenyl,CCC(C)(C)Cc1ccccc1,CC[C](C)Cc1ccccc1 + [CH3],364
H,CCC(C)(C)C,CC[C](C)C + [CH3],364
vinyl,C=CCC(C)(C)CC,C=CC[C](C)CC + [CH3],365
amino,CCC(C)(C)CN,CC[C](C)CN + [CH3],365
acetoxy,CCC(C)(C)COC(C)=O,CC[C](C)COC(C)=O + [CH3],365
hydroxy,CCC(C)(C)CO,CC[C](C)CO + [CH3],366
fluoro,CCC(C)(C)CF,CC[C](C)CF + [CH3],366
methoxy,CCC(C)(C)COC,CC[C](C)COC + [CH3],369
acetamido,CCC(C)(C)CNC(C)=O,CC[C](C)CNC(C)=O + [CH3],369
ethynyl,C#CCC(C)(C)CC,C#CC[C](C)CC + [CH3],370
cyano,CCC(C)(C)CC#N,CC[C](C)CC#N + [CH3],371

substituent,molecule,product,bond dissociation enthalpy (kJ/mol)
methylthio,CSc1cocc1C(N)=O,CSc1[c]occ1C(N)=O + [H],496
acetyl,CC(=O)c1cocc1C(N)=O,CC(=O)c1[c]occ1C(N)=O + [H],497
dimethylamino,CN(C)c1cocc1C(N)=O,CN(C)c1[c]occ1C(N)=O + [H],499
formyl,NC(=O)c1cocc1C=O,NC(=O)c1co[c]c1C=O + [H],501
tert-butyl,CC(C)(C)c1cocc1C(N)=O,CC(C)(C)c1[c]occ1C(N)=O + [H],501
aminomethyl,NCc1cocc1C(N)=O,NCc1[c]occ1C(N)=O + [H],501
isopropyl,CC(C)c1cocc1C(N)=O,CC(C)c1[c]occ1C(N)=O + [H],501
cyclopropyl,NC(=O)c1cocc1C1CC1,NC(=O)c1co[c]c1C1CC1 + [H],502
benzyl,NC(=O)c1cocc1Cc1ccccc1,NC(=O)c1co[c]c1Cc1ccccc1 + [H],502
hydroxymethyl,NC(=O)c1cocc1CO,NC(=O)c1co[c]c1CO + [H],503
phenyl,NC(=O)c1cocc1-c1ccccc1,NC(=O)c1co[c]c1-c1ccccc1 + [H],503
vinyl,C=Cc1cocc1C(N)=O,C=Cc1[c]occ1C(N)=O + [H],503
ethyl,CCc1cocc1C(N)=O,CCc1[c]occ1C(N)=O + [H],504
methyl,Cc1cocc1C(N)=O,Cc1[c]occ1C(N)=O + [H],504
methoxycarbonyl,COC(=O)c1cocc1C(N)=O,COC(=O)c1[c]occ1C(N)=O + [H],504
carboxy,NC(=O)c1cocc1C(=O)O,NC(=O)c1co[c]c1C(=O)O + [H],505
ethynyl,C#Cc1cocc1C(N)=O,C#Cc1[c]occ1C(N)=O + [H],506
methoxy,COc1cocc1C(N)=O,COc1[c]occ1C(N)=O + [H],506
mercapto,NC(=O)c1cocc1S,NC(=O)c1co[c]c1S + [H],506
amino,NC(=O)c1cocc1N,NC(=O)c1co[c]c1N + [H],507
acetoxy,CC(=O)Oc1cocc1C(N)=O,CC(=O)Oc1[c]occ1C(N)=O + [H],507
cyano,N#Cc1cocc1C(N)=O,N#Cc1[c]occ1C(N)=O + [H],508
trifluoromethyl,NC(=O)c1cocc1C(F)(F)F,NC(=O)c1co[c]c1C(F)(F)F + [H],508
bromo,NC(=O)c1cocc1Br,NC(=O)c1co[c]c1Br + [H],509
chloro,NC(=O)c1cocc1Cl,NC(=O)c1co[c]c1Cl + [H],509
nitro,NC(=O)c1cocc1[N+](=O)[O-],NC(=O)c1co[c]c1[N+](=O)[O-] + [H],510
fluoro,NC(=O)c1cocc1F,NC(=O)c1co[c]c1F + [H],511
acetamido,CC(=O)Nc1cocc1C(N)=O,CC(=O)Nc1[c]occ1C(N)=O + [H],511
methylsulfonyl,CS(=O)(=O)c1cocc1C(N)=O,CS(=O)(=O)c1[c]occ1C(N)=O + [H],511
carbamoyl,NC(=O)c1cocc1C(N)=O,NC(=O)c1[c]occ1C(N)=O + [H],511
hydroxy,NC(=O)c1cocc1O,NC(=O)c1co[c]c1O + [H],511